**Calculated isomers (gas phase, 298.15 K)**

**C10H14ClNO (±2 kJ/mol)**

isomer: ΔH relative to the lowest isomer listed (kJ/mol)
- C#C[C@@H](Cl)C(=O)NC1CCCCC1: 90
- CO[C@@H](CN)Cc1ccc(Cl)cc1: 22
- COCC[C@@H](Cl)c1ccc(N)cc1: 0

**C3H5NOSi (±0.7 kJ/mol)**

- N#C[C@@H]1O[C@@H]1[SiH3]: 1
- N#C[C@@H]1O[C@H]1[SiH3]: 0

**C20H34N4 (±4 kJ/mol)**

- CN(c1ccn[nH]1)[C@H]1C[C@H](N(C)[C@@]23CCCCC[C@@H]2CCCC3)C1: 24
- C=C[C@@H]1CCC[C@@H]2CCN(C=C)[C@]21CN[C@H]1CN[C@@H]2CNCC[C@H]12: 0

**C6H12OS (±1.5 kJ/mol)**

- CCO[C@@H]1C[C@H]1SC: 113
- COC1CCSCC1: 12
- CCO[C@@H]1CCSC1: 9
- CO[C@@]1(C)CCCS1: 0

**C14H15N7O (±4 kJ/mol)**

- C(#Cn1ncnn1)c1nncnc1O[C@@H]1CC[C@@H]2CC[C@@H]2C1: 489
- CC(C)(/C=N/O)c1c[nH]c(Nc2cccc3cnnnc23)n1: 244
- c1cncc(CO[C@@H](CCc2nnn[nH]2)c2cccnn2)c1: 225
- O=C(Nc1cncnn1)[C@@H]1CCC[C@H]2Cc3cnnnc3[C@H]21: 180
- O=C(Nc1ccccc1/N=C/c1ncncn1)N1CCNC1: 0

**C7H15NOSi (±1.9 kJ/mol)**

- C=CO[C@@H]([SiH3])/C=C/N(C)C: 374
- C=CCC/C(=N\C[SiH3])OC: 295
- CN(CC1CC1)C(=O)C[SiH3]: 234
- CC(C)(C)[C@@H]1C(=O)N[C@H]1[SiH3]: 183
- NC(=O)[C@H]1CC[C@H]([SiH3])CC1: 88
- C[Si](C)(C)C[C@@H](O)CC#N: 59
- CC(=O)N/C=C/[Si](C)(C)C: 31
- C[Si](C)(C)[C@@H]1CCC(=O)N1: 0

**C5H7ClN2O3 (±2 kJ/mol)**

- O=C1C[C@@H]([N+](=O)[O-])CCN1Cl: 228
- O=C1C[C@@H](Cl)CCN1[N+](=O)[O-]: 205
- O=C(O)N1CC[C@@]1(Cl)/C=N/O: 69
- CC(=O)N/C=N\OC(=O)CCl: 0

**C3H3ClO4 (±1.5 kJ/mol)**

- O=C(O)CC(=O)OCl: 159
- O=C(O)C(Cl)C(=O)O: 0